## Calculated isomers (isolated molecules, 298.15 K, ±0.3 kcal/mol)

### C15H28FN5O2S

isomer                                                  enthalpy above the lowest of these (kcal/mol)
CCC(=O)N[C@@]1(NC(=O)[C@H]2CC[C@H](CF)C2)CSCN(CNN)C1    1.4
CCC(=O)N[C@@]1(NC(=O)[C@@H]2CC[C@@H](CF)C2)CSCN(CNN)C1  0.0
CCC(=O)N[C@@]1(NC(=O)[C@@H]2CC[C@H](CF)C2)CSCN(CNN)C1   1.1
CCC(=O)N[C@@]1(NC(=O)[C@H]2CC[C@@H](CF)C2)CSCN(CNN)C1   0.6

### C11H19NO3S

isomer                                         enthalpy above the lowest of these (kcal/mol)
OCC[C@@H]1S[C@H](/C=N/O)C[C@@H]2CCOC[C@H]21    0.0
OCC[C@@H]1S[C@@H](/C=N/O)C[C@@H]2CCOC[C@H]21   4.1
OCC[C@@H]1S[C@@H](/C=N/O)C[C@@H]2CCOC[C@@H]21  7.2
OCC[C@@H]1S[C@H](/C=N/O)C[C@@H]2CCOC[C@@H]21   2.4

### C8H17N7O4Si

isomer                                                          enthalpy above the lowest of these (kcal/mol)
CN[C@@H](C)[C@@](n1nnnc1[N+](=O)[O-])([N+](=O)[O-])[Si](C)(C)C  0.0
CN[C@@H](C)[C@](n1nnnc1[N+](=O)[O-])([N+](=O)[O-])[Si](C)(C)C   0.3